## Isomers of C7H7BrO2, computed (gas phase, 298.15 K, ±0.8 kJ/mol)

isomer	ΔH relative to the lowest isomer listed (kJ/mol)
CC#C[C@H]1COC(=O)[C@H]1Br	1.1
CC#C[C@H]1COC(=O)[C@@H]1Br	0.0